Computed conformers (isolated molecules, atoms numbered as in the SMILES, hydrogens last, ±0.1 kcal/mol)

ON[C@@H]1Cc2[nH]c(COCC(F)F)cc2[C@@H]1Cl

conformer,shape,ΔE (kcal/mol)
1,H18-O1-N2-C3 126°; O1-N2-C3-C4 -177°; N6-C7-C8-O9 42°; C7-C8-O9-C10 66°; C8-O9-C10-C11 -155°,0.00
2,H18-O1-N2-C3 126°; O1-N2-C3-C4 -177°; N6-C7-C8-O9 -50°; C7-C8-O9-C10 -66°; C8-O9-C10-C11 -85°,0.39
3,H18-O1-N2-C3 127°; O1-N2-C3-C4 -176°; N6-C7-C8-O9 51°; C7-C8-O9-C10 -173°; C8-O9-C10-C11 -85°,0.44
4,H18-O1-N2-C3 -126°; O1-N2-C3-C4 -51°; N6-C7-C8-O9 -49°; C7-C8-O9-C10 -69°; C8-O9-C10-C11 -88°,1.35
5,H18-O1-N2-C3 126°; O1-N2-C3-C4 -177°; N6-C7-C8-O9 55°; C7-C8-O9-C10 97°; C8-O9-C10-C11 -64°,1.64

ON[C@@H]1Cc2[nH]c(COCC(F)F)cc2[C@H]1Cl

conformer,shape,ΔE (kcal/mol)
1,H18-O1-N2-C3 -128°; O1-N2-C3-C4 72°; N6-C7-C8-O9 44°; C7-C8-O9-C10 65°; C8-O9-C10-C11 -163°,0.00
2,H18-O1-N2-C3 -128°; O1-N2-C3-C4 72°; N6-C7-C8-O9 55°; C7-C8-O9-C10 66°; C8-O9-C10-C11 92°,0.67
3,H18-O1-N2-C3 -128°; O1-N2-C3-C4 72°; N6-C7-C8-O9 45°; C7-C8-O9-C10 -174°; C8-O9-C10-C11 175°,1.41
4,H18-O1-N2-C3 -129°; O1-N2-C3-C4 72°; N6-C7-C8-O9 -54°; C7-C8-O9-C10 -66°; C8-O9-C10-C11 -92°,2.00
5,H18-O1-N2-C3 121°; O1-N2-C3-C4 173°; N6-C7-C8-O9 -98°; C7-C8-O9-C10 51°; C8-O9-C10-C11 74°,2.20

OCc1cc2ccccc2nn1

conformer,shape,ΔE (kcal/mol)
1,H13-O1-C2-C3 38°; O1-C2-C3-C4 145°; hydrogen bond O1-H···N12 2.16 Å,0.00
2,H13-O1-C2-C3 0°; O1-C2-C3-C4 180°; hydrogen bond O1-H···N12 1.98 Å,0.10
3,H13-O1-C2-C3 -179°; O1-C2-C3-C4 1°,0.68

CC(C)(C)CNCC(N)=O

conformer,shape,ΔE (kcal/mol)
1,C1-C2-C5-N6 61°; C2-C5-N6-C7 -174°; C5-N6-C7-C8 83°; N6-C7-C8-N9 19°; C7-C8-N9-H25 0°,0.00
2,C1-C2-C5-N6 179°; C2-C5-N6-C7 179°; C5-N6-C7-C8 -168°; N6-C7-C8-N9 17°; C7-C8-N9-H25 174°,0.96
3,C1-C2-C5-N6 -178°; C2-C5-N6-C7 -179°; C5-N6-C7-C8 -69°; N6-C7-C8-N9 157°; C7-C8-N9-H25 -2°,2.10
4,C1-C2-C5-N6 177°; C2-C5-N6-C7 -104°; C5-N6-C7-C8 163°; N6-C7-C8-N9 -18°; C7-C8-N9-H25 0°,2.14